# Computed conformers (isolated molecules, atoms numbered as in the SMILES, hydrogens last, from a machine-learned potential, ±0.4 kJ/mol)

## CCC[P@](C)n1cc([P@](C)[C@H](S)C[N+](=O)[O-])nn1

conformer: shape | relative energy (kJ/mol)
1: C1-C2-C3-P4 179°; C2-C3-P4-C5 167°; C3-P4-N6-C7 -123°; C7-C8-P9-C10 -150°; C8-P9-C11-S12 -179° | 0.0
2: C1-C2-C3-P4 -71°; C2-C3-P4-C5 179°; C3-P4-N6-C7 -127°; C7-C8-P9-C10 -156°; C8-P9-C11-S12 -176° | 1.5
3: C1-C2-C3-P4 -71°; C2-C3-P4-C5 180°; C3-P4-N6-C7 -128°; C7-C8-P9-C10 -132°; C8-P9-C11-S12 -71° | 3.3
4: C1-C2-C3-P4 -69°; C2-C3-P4-C5 -179°; C3-P4-N6-C7 -130°; C7-C8-P9-C10 -144°; C8-P9-C11-S12 -75° | 3.4
5: C1-C2-C3-P4 -66°; C2-C3-P4-C5 -76°; C3-P4-N6-C7 -129°; C7-C8-P9-C10 -21°; C8-P9-C11-S12 42° | 7.5

## CCC[P@](C)n1cc([P@@](C)[C@@H](S)C[N+](=O)[O-])nn1

1: C1-C2-C3-P4 63°; C2-C3-P4-C5 168°; C3-P4-N6-C7 -129°; C7-C8-P9-C10 146°; C8-P9-C11-S12 179° | 0.0
2: C1-C2-C3-P4 66°; C2-C3-P4-C5 169°; C3-P4-N6-C7 -126°; C7-C8-P9-C10 144°; C8-P9-C11-S12 178° | 0.1
3: C1-C2-C3-P4 -67°; C2-C3-P4-C5 -177°; C3-P4-N6-C7 -132°; C7-C8-P9-C10 138°; C8-P9-C11-S12 71° | 1.1
4: C1-C2-C3-P4 -177°; C2-C3-P4-C5 -74°; C3-P4-N6-C7 -131°; C7-C8-P9-C10 129°; C8-P9-C11-S12 78° | 2.8
5: C1-C2-C3-P4 62°; C2-C3-P4-C5 -97°; C3-P4-N6-C7 -121°; C7-C8-P9-C10 17°; C8-P9-C11-S12 -47° | 3.2

## O=S(=O)(N[C@H]1CC[C@H]2CNS[C@H]21)[C@H]1CCSC1

1: O1-S2-N4-C5 5°; S2-N4-C5-C6 157°; O1-S2-C13-C14 -176° | 0.0
2: O1-S2-N4-C5 -13°; S2-N4-C5-C6 80°; O1-S2-C13-C14 -178° | 2.2
3: O1-S2-N4-C5 -143°; S2-N4-C5-C6 98°; O1-S2-C13-C14 70° | 3.8
4: O1-S2-N4-C5 -147°; S2-N4-C5-C6 93°; O1-S2-C13-C14 -48° | 4.8
5: O1-S2-N4-C5 8°; S2-N4-C5-C6 158°; O1-S2-C13-C14 -52° | 4.9

## O=S(=O)(N[C@H]1CC[C@H]2CNS[C@H]21)[C@@H]1CCSC1

1: O1-S2-N4-C5 9°; S2-N4-C5-C6 158°; O1-S2-C13-C14 -57° | 0.0
2: O1-S2-N4-C5 143°; S2-N4-C5-C6 158°; O1-S2-C13-C14 -68° | 0.3
3: O1-S2-N4-C5 -15°; S2-N4-C5-C6 79°; O1-S2-C13-C14 -64° | 1.5
4: O1-S2-N4-C5 147°; S2-N4-C5-C6 159°; O1-S2-C13-C14 47° | 5.2

## O=S(=O)(N[C@H]1CC[C@H]2CNS[C@@H]21)[C@@H]1CCSC1

1: O1-S2-N4-C5 -11°; S2-N4-C5-C6 87°; O1-S2-C13-C14 53° | 0.0
2: O1-S2-N4-C5 -7°; S2-N4-C5-C6 85°; O1-S2-C13-C14 176° | 0.4
3: O1-S2-N4-C5 -151°; S2-N4-C5-C6 86°; O1-S2-C13-C14 65° | 1.4
4: O1-S2-N4-C5 -176°; S2-N4-C5-C6 87°; O1-S2-C13-C14 63° | 4.2

## O=S(=O)(N[C@H]1CC[C@@H]2CNS[C@H]21)[C@H]1CCSC1

1: O1-S2-N4-C5 -45°; S2-N4-C5-C6 88°; O1-S2-C13-C14 177° | 0.0
2: O1-S2-N4-C5 135°; S2-N4-C5-C6 78°; O1-S2-C13-C14 -64° | 1.4
3: O1-S2-N4-C5 -42°; S2-N4-C5-C6 99°; O1-S2-C13-C14 179° | 5.4
4: O1-S2-N4-C5 135°; S2-N4-C5-C6 80°; O1-S2-C13-C14 -64° | 7.1
5: O1-S2-N4-C5 -8°; S2-N4-C5-C6 81°; O1-S2-C13-C14 56° | 7.3